# Dissociation curves, calculated (gas phase, molecules kept rigid in the shapes that they have in contact, zero with the same shapes far apart, from a machine-learned potential, ±0.4 kJ/mol)

## CO[C@@H]1CC1=O and CCO (ethanol), O···H

| distance (Å) | energy (kJ/mol) |
| --- | --- |
| 1.55 | -12.2 |
| 1.75 | -26.2 |
| 1.95 | -29.1 |
| 2.15 | -27.5 |
| 2.35 | -24.2 |
| 2.65 | -19.0 |
| 2.95 | -14.5 |
| 3.45 | -9.2 |
| 3.95 | -5.9 |
| 4.95 | -2.6 |
| 5.95 | -1.3 |
| 7.95 | -0.4 |

## C=C(C)[C@@H](F)Cl and CC (ethane), Cl···C

| distance (Å) | energy (kJ/mol) |
| --- | --- |
| 3.60 | -4.4 |
| 3.80 | -7.5 |
| 4.00 | -8.3 |
| 4.20 | -7.9 |
| 4.40 | -7.1 |
| 4.70 | -5.6 |
| 5.00 | -4.3 |
| 5.50 | -2.6 |
| 6.00 | -1.6 |
| 7.00 | -0.6 |
| 8.00 | -0.3 |
| 10.00 | -0.1 |

## O=C[C@@H]1C=N1 and CN (methylamine), C···N

| distance (Å) | energy (kJ/mol) |
| --- | --- |
| 2.57 | -15.8 |
| 2.77 | -23.1 |
| 2.97 | -24.8 |
| 3.17 | -23.8 |
| 3.37 | -21.7 |
| 3.67 | -18.0 |
| 3.97 | -14.6 |
| 4.47 | -10.2 |
| 4.97 | -7.2 |
| 5.97 | -3.7 |
| 6.97 | -2.1 |
| 8.97 | -0.9 |

## CN(CBr)N=O and CC(=O)O (acetic acid), O···H

| distance (Å) | energy (kJ/mol) |
| --- | --- |
| 1.46 | -12.9 |
| 1.66 | -35.4 |
| 1.86 | -40.2 |
| 2.06 | -37.8 |
| 2.26 | -32.9 |
| 2.56 | -25.2 |
| 2.86 | -19.0 |
| 3.36 | -12.0 |
| 3.86 | -7.9 |
| 4.86 | -3.8 |
| 5.86 | -2.1 |
| 7.86 | -0.9 |

## C#C[C@@H]1CN1 and c1ccccc1 (benzene), C···C

| distance (Å) | energy (kJ/mol) |
| --- | --- |
| 3.32 | -8.4 |
| 3.52 | -15.8 |
| 3.72 | -17.4 |
| 3.92 | -16.5 |
| 4.12 | -14.4 |
| 4.42 | -11.1 |
| 4.72 | -8.3 |
| 5.22 | -4.9 |
| 5.72 | -3.0 |
| 6.72 | -1.2 |
| 7.72 | -0.6 |
| 9.72 | -0.2 |

## C (methane) and CP (methylphosphine), C···P

| distance (Å) | energy (kJ/mol) |
| --- | --- |
| 3.52 | -1.5 |
| 3.72 | -3.7 |
| 3.92 | -4.2 |
| 4.12 | -3.9 |
| 4.32 | -3.3 |
| 4.62 | -2.4 |
| 4.92 | -1.7 |
| 5.42 | -0.9 |
| 5.92 | -0.5 |
| 6.92 | -0.2 |
| 7.92 | -0.1 |
| 9.92 | 0.0 |